Calculated conformers of C=C(C)[C@@H](C[S@@](C)=O)OC(C)=O (gas phase, atoms numbered as in the SMILES, hydrogens last, ±0.4 kJ/mol):

conformer	shape	energy above the lowest (kJ/mol)
1	C1-C2-C4-C5 118°; C2-C4-C5-S6 -179°; C4-C5-S6-C7 71°; C2-C4-O9-C10 139°; C4-O9-C10-C11 180°	0.0
2	C1-C2-C4-C5 -110°; C2-C4-C5-S6 -180°; C4-C5-S6-C7 72°; C2-C4-O9-C10 137°; C4-O9-C10-C11 178°	1.6
3	C1-C2-C4-C5 115°; C2-C4-C5-S6 -176°; C4-C5-S6-C7 176°; C2-C4-O9-C10 140°; C4-O9-C10-C11 171°	2.3
4	C1-C2-C4-C5 113°; C2-C4-C5-S6 -57°; C4-C5-S6-C7 -169°; C2-C4-O9-C10 157°; C4-O9-C10-C11 -178°	3.0
5	C1-C2-C4-C5 121°; C2-C4-C5-S6 -148°; C4-C5-S6-C7 -57°; C2-C4-O9-C10 88°; C4-O9-C10-C11 -178°	4.9